Geometry and vibrations (computed, isolated molecules, Å, at the energy minimum):

C[C@@H]1C[C@H](C(=O)O)OC1=O, C6H8O4:

18
C[C@@H]1C[C@H](C(=O)O)OC1=O C6H8O4
O -2.730 -1.001 1.298
H 0.140 -2.080 0.659
C -0.460 -1.190 0.471
H 2.014 -0.134 -0.171
O 0.925 1.632 1.859
O -0.244 -0.253 1.538
O -2.303 -2.418 -0.366
C 1.089 0.442 -0.276
C 0.629 0.730 1.139
C -1.918 -1.608 0.427
H -0.839 0.134 -1.191
H -2.196 -0.409 1.847
H 0.434 2.275 -1.198
H 1.751 1.465 -2.052
H 0.299 -1.162 -1.571
C -0.016 -0.467 -0.800
H 2.070 2.337 -0.545
C 1.355 1.707 -1.068

Vibrational wavenumbers, cm⁻¹: 53, 81, 107, 190, 213, 254, 327, 368, 410, 493, 591, 608, 664, 677, 714, 755, 799, 881, 942, 949, 999, 1053, 1100, 1148, 1157, 1167, 1219, 1242, 1283, 1326, 1344, 1353, 1383, 1408, 1422, 1502, 1505, 1507, 1850, 1870, 3030, 3050, 3061, 3083, 3128, 3143, 3151, 3726
Zero-point energy: 373 kJ/mol
Entropy at 298.15 K (vibrations below 60 cm^-1 counted as 60): 398.8 J/(mol K)
Rotational constants (GHz): 2.611, 0.922, 0.748

C[C@@H]1C[C@H](C(C)(C)C)C(=O)O1, C9H16O2:

27
C[C@@H]1C[C@H](C(C)(C)C)C(=O)O1 C9H16O2
H 2.503 1.619 -0.905
H 2.321 -0.868 1.859
H -0.887 -1.049 -1.618
C -0.700 1.457 0.549
H 0.213 1.081 -1.306
C 0.052 0.512 -0.382
O -2.033 1.240 0.433
H 1.988 -0.676 -1.849
C 2.405 1.218 0.106
C -2.300 0.223 -0.556
H 3.392 0.886 0.431
H -2.502 0.738 -1.499
H -3.312 -1.036 0.845
H 2.069 2.017 0.763
C -3.505 -0.569 -0.119
H 1.316 -1.931 -0.800
H 0.658 -1.373 1.596
C 1.945 -1.041 -0.821
H 2.953 -1.337 -0.529
C 1.337 -0.522 1.541
H 1.002 0.238 2.246
H -0.978 -1.324 0.127
H -3.722 -1.348 -0.849
H -4.378 0.074 -0.026
O -0.262 2.288 1.292
C 1.427 0.043 0.124
C -1.000 -0.560 -0.653

Vibrational wavenumbers, cm⁻¹: 67, 86, 126, 176, 226, 236, 262, 264, 279, 298, 319, 334, 372, 404, 466, 491, 528, 588, 626, 702, 786, 832, 892, 949, 953, 954, 958, 966, 998, 1030, 1048, 1074, 1110, 1145, 1152, 1197, 1224, 1231, 1266, 1288, 1308, 1321, 1364, 1377, 1400, 1402, 1406, 1428, 1432, 1485, 1492, 1493, 1499, 1500, 1507, 1514, 1516, 1530, 1835, 3006, 3024, 3029, 3031, 3035, 3046, 3055, 3096, 3101, 3102, 3109, 3124, 3125, 3128, 3138, 3142
Zero-point energy: 628 kJ/mol
Entropy at 298.15 K (vibrations below 60 cm^-1 counted as 60): 436.9 J/(mol K)
Rotational constants (GHz): 1.806, 0.824, 0.668

C[C@@H]1C[C@@H](C2CC2)OC1=O, C8H12O2:

22
C[C@@H]1C[C@@H](C2CC2)OC1=O C8H12O2
O 1.067 0.420 2.507
C 0.473 0.047 1.538
C 0.615 -0.478 -1.637
C -1.846 0.823 2.152
H -1.422 1.552 2.839
O 0.964 -0.916 0.717
H -0.040 -0.596 -2.492
C 1.389 0.809 -1.568
H -2.067 -0.084 2.714
C 0.075 -1.140 -0.396
H -0.665 1.445 0.469
H 2.729 -0.899 -1.167
C -0.873 0.528 1.026
H 1.608 1.222 -0.594
H 0.043 -2.219 -0.540
C -1.273 -0.582 0.064
H 2.403 -0.621 -2.944
H -1.876 -0.236 -0.774
H -1.833 -1.349 0.600
H 1.225 1.537 -2.347
H -2.781 1.216 1.755
C 2.085 -0.477 -1.923

Vibrational wavenumbers, cm⁻¹: 82, 90, 95, 209, 216, 253, 274, 343, 411, 499, 558, 596, 701, 759, 768, 788, 810, 840, 902, 932, 947, 977, 1028, 1051, 1064, 1066, 1091, 1115, 1138, 1149, 1160, 1194, 1207, 1223, 1242, 1301, 1328, 1341, 1378, 1396, 1418, 1423, 1469, 1499, 1504, 1507, 1520, 1844, 3043, 3046, 3056, 3085, 3118, 3122, 3137, 3149, 3152, 3158, 3236, 3249
Zero-point energy: 498 kJ/mol
Entropy at 298.15 K (vibrations below 60 cm^-1 counted as 60): 397.8 J/(mol K)
Rotational constants (GHz): 2.438, 1.020, 0.887

C[C@@H]1C[C@H](C2CC2)OC1=O, C8H12O2:

22
C[C@@H]1C[C@H](C2CC2)OC1=O C8H12O2
H -1.818 -1.540 1.984
H 0.424 -0.794 1.313
H -0.337 -1.631 -0.826
C -2.177 -0.527 1.876
H -0.746 -0.002 -1.383
H -2.062 1.369 3.033
C 1.381 -0.331 -1.292
C -1.286 0.455 1.167
H 0.885 0.614 -3.162
H -1.766 1.209 0.558
C 1.557 -0.158 -2.787
H 2.044 -1.123 -0.929
H -0.639 0.260 3.272
C -1.473 0.551 2.651
O 2.637 1.697 -0.765
H 1.338 -1.087 -3.311
C 0.011 -0.044 0.629
H -3.241 -0.437 1.727
C -0.035 -0.587 -0.795
C 1.767 0.915 -0.513
O 0.960 1.047 0.568
H 2.576 0.143 -3.016

Vibrational wavenumbers, cm⁻¹: 70, 79, 108, 180, 206, 250, 280, 361, 393, 419, 538, 585, 653, 721, 780, 793, 839, 868, 922, 931, 947, 963, 1010, 1053, 1062, 1078, 1080, 1133, 1143, 1154, 1189, 1202, 1218, 1227, 1236, 1289, 1327, 1338, 1364, 1381, 1418, 1461, 1476, 1498, 1503, 1506, 1523, 1844, 3016, 3028, 3047, 3050, 3122, 3125, 3140, 3146, 3153, 3169, 3235, 3248
Zero-point energy: 497 kJ/mol
Entropy at 298.15 K (vibrations below 60 cm^-1 counted as 60): 403.1 J/(mol K)
Rotational constants (GHz): 3.016, 0.810, 0.673

C[C@@H]1C[C@@H](C=O)OC1=O, C6H8O3:

17
C[C@@H]1C[C@@H](C=O)OC1=O C6H8O3
H 0.564 1.333 -0.367
C -0.289 0.650 -0.428
H 2.027 -0.469 2.360
C 0.523 -1.149 0.875
H -1.655 2.109 -1.218
C 0.222 -0.779 -0.571
H 1.108 -0.874 -1.191
C -0.904 0.645 0.960
H -0.761 1.212 -2.454
O -0.402 -0.403 1.679
O 2.883 -0.841 0.570
H -0.564 -1.422 -0.966
C -1.257 1.134 -1.489
H -2.094 0.442 -1.586
O -1.699 1.404 1.423
H 0.365 -2.205 1.093
C 1.933 -0.786 1.308

Vibrational wavenumbers, cm⁻¹: 52, 88, 127, 208, 232, 265, 370, 394, 486, 567, 616, 700, 732, 790, 852, 900, 944, 1008, 1039, 1064, 1104, 1126, 1156, 1182, 1227, 1298, 1322, 1332, 1362, 1383, 1404, 1420, 1498, 1504, 1507, 1784, 1858, 2962, 3028, 3048, 3070, 3080, 3125, 3140, 3144
Zero-point energy: 356 kJ/mol
Entropy at 298.15 K (vibrations below 60 cm^-1 counted as 60): 383.4 J/(mol K)
Rotational constants (GHz): 2.850, 1.275, 1.017

C[C@@H]1C[C@H](C=O)OC1=O, C6H8O3:

17
C[C@@H]1C[C@H](C=O)OC1=O C6H8O3
C 0.437 -0.567 -0.477
H -1.369 0.284 -1.272
O 3.559 0.319 -0.469
O 0.452 1.577 0.496
H -2.120 -1.931 -0.418
C 2.586 0.546 0.204
C 1.216 0.748 -0.387
H 1.306 1.236 -1.359
H 0.708 -1.217 0.358
H 0.637 -1.093 -1.406
O -1.655 1.671 1.250
H -1.620 -1.479 1.215
C -0.836 1.131 0.572
C -1.000 -0.092 -0.313
C -1.982 -1.093 0.263
H 2.625 0.578 1.307
H -2.945 -0.619 0.436

Vibrational wavenumbers, cm⁻¹: 70, 90, 110, 206, 239, 264, 374, 393, 415, 512, 592, 681, 738, 797, 902, 916, 958, 991, 1061, 1096, 1113, 1150, 1165, 1185, 1222, 1280, 1325, 1333, 1358, 1380, 1407, 1421, 1499, 1504, 1506, 1790, 1860, 2951, 3032, 3046, 3049, 3081, 3125, 3140, 3141
Zero-point energy: 356 kJ/mol
Entropy at 298.15 K (vibrations below 60 cm^-1 counted as 60): 384.9 J/(mol K)
Rotational constants (GHz): 3.389, 1.089, 0.877